Conformers of C(=C\[C@]12CCCC[C@H]1CCC2)/[C@H]1CCCCO1, calculated (gas phase, atoms numbered as in the SMILES, hydrogens last, ±0.004 eV):

conformer	shape	energy above the lowest (eV)
1	C1-C2-C3-C4 -122°; C2-C1-C12-C13 16°; C2 on C3 equatorial; C11 on C3 axial; C9 on C8 equatorial; C1 on C12 axial	0.000
2	C1-C2-C3-C4 -120°; C2-C1-C12-C13 -145°; C2 on C3 equatorial; C11 on C3 axial; C9 on C8 equatorial; C1 on C12 axial	0.028
3	C1-C2-C3-C4 0°; C2-C1-C12-C13 -144°; C2 on C3 equatorial; C11 on C3 axial; C9 on C8 equatorial; C1 on C12 axial	0.065